Conformers, computed (gas phase, atoms numbered as in the SMILES, hydrogens last, ±0.004 eV)

**Cc1ccc(/C=C/C=N/c2ccc(N)cc2)cc1**

conformer	shape	energy above the lowest (eV)
1	C4-C5-C6-C7 -179°; C6-C7-C8-N9 -180°; C8-N9-C10-C11 -146°; C12-C13-N14-H29 -28°	0.000
2	C4-C5-C6-C7 8°; C6-C7-C8-N9 -179°; C8-N9-C10-C11 38°; C12-C13-N14-H29 -28°	0.002
3	C4-C5-C6-C7 -3°; C6-C7-C8-N9 -5°; C8-N9-C10-C11 145°; C12-C13-N14-H29 156°	0.117

**Cc1ccc(/C=C/C=N\c2ccc(N)cc2)cc1**

conformer	shape	energy above the lowest (eV)
1	C4-C5-C6-C7 0°; C6-C7-C8-N9 -178°; C8-N9-C10-C11 -127°; C12-C13-N14-H29 -28°	0.000
2	C4-C5-C6-C7 8°; C6-C7-C8-N9 179°; C8-N9-C10-C11 -58°; C12-C13-N14-H29 -27°	0.001
3	C4-C5-C6-C7 174°; C6-C7-C8-N9 -178°; C8-N9-C10-C11 -128°; C12-C13-N14-H29 156°	0.007
4	C4-C5-C6-C7 174°; C6-C7-C8-N9 -179°; C8-N9-C10-C11 -125°; C12-C13-N14-H29 156°	0.007
5	C4-C5-C6-C7 0°; C6-C7-C8-N9 -177°; C8-N9-C10-C11 58°; C12-C13-N14-H29 -28°	0.008

**Cc1ccc(/C=C\C=N/c2ccc(N)cc2)cc1**

conformer	shape	energy above the lowest (eV)
1	C4-C5-C6-C7 -148°; C6-C7-C8-N9 -168°; C8-N9-C10-C11 52°; C12-C13-N14-H29 156°	0.000
2	C4-C5-C6-C7 -145°; C6-C7-C8-N9 -171°; C8-N9-C10-C11 54°; C12-C13-N14-H29 156°	0.004
3	C4-C5-C6-C7 -148°; C6-C7-C8-N9 -168°; C8-N9-C10-C11 -135°; C12-C13-N14-H29 28°	0.005
4	C4-C5-C6-C7 -139°; C6-C7-C8-N9 -177°; C8-N9-C10-C11 122°; C12-C13-N14-H29 -156°	0.065
5	C4-C5-C6-C7 -44°; C6-C7-C8-N9 -51°; C8-N9-C10-C11 -54°; C12-C13-N14-H29 28°	0.130

**Cc1ccc(/C=C\C=N\c2ccc(N)cc2)cc1**

conformer	shape	energy above the lowest (eV)
1	C4-C5-C6-C7 -142°; C6-C7-C8-N9 -173°; C8-N9-C10-C11 -34°; C12-C13-N14-H29 -155°	0.000
2	C4-C5-C6-C7 -141°; C6-C7-C8-N9 -174°; C8-N9-C10-C11 -35°; C12-C13-N14-H29 -155°	0.001
3	C4-C5-C6-C7 41°; C6-C7-C8-N9 -175°; C8-N9-C10-C11 145°; C12-C13-N14-H29 156°	0.002
4	C4-C5-C6-C7 141°; C6-C7-C8-N9 173°; C8-N9-C10-C11 -148°; C12-C13-N14-H29 27°	0.002
5	C4-C5-C6-C7 -41°; C6-C7-C8-N9 176°; C8-N9-C10-C11 -148°; C12-C13-N14-H29 27°	0.004

**Cc1ccc(/C=C/C=N/c2ccncc2)cc1**

conformer	shape	energy above the lowest (eV)
1	C4-C5-C6-C7 1°; C6-C7-C8-N9 179°; C8-N9-C10-C11 135°	0.000
2	C4-C5-C6-C7 175°; C6-C7-C8-N9 -5°; C8-N9-C10-C11 -48°	0.115

**Cc1ccc(/C=C\C=N/c2ccncc2)cc1**

conformer	shape	energy above the lowest (eV)
1	C4-C5-C6-C7 36°; C6-C7-C8-N9 -170°; C8-N9-C10-C11 -117°	0.000
2	C4-C5-C6-C7 -147°; C6-C7-C8-N9 -168°; C8-N9-C10-C11 65°	0.000
3	C4-C5-C6-C7 37°; C6-C7-C8-N9 -171°; C8-N9-C10-C11 -116°	0.001
4	C4-C5-C6-C7 -91°; C6-C7-C8-N9 180°; C8-N9-C10-C11 -92°	0.096
5	C4-C5-C6-C7 -46°; C6-C7-C8-N9 -49°; C8-N9-C10-C11 -58°	0.105